**Computed geometry and vibrations of CC(C)(C)C[C@@H](CC=O)c1ccc(C#N)cc1, C15H19NO (gas phase, Å, at the energy minimum)**

Frequencies (harmonic, cm-1): 30, 40, 45, 61, 84, 107, 132, 146, 186, 215, 224, 231, 253, 270, 284, 319, 339, 350, 381, 403, 407, 430, 488, 501, 516, 553, 571, 655, 667, 711, 735, 766, 776, 843, 852, 856, 865, 937, 942, 951, 956, 962, 976, 989, 1022, 1030, 1041, 1056, 1090, 1109, 1130, 1190, 1200, 1221, 1227, 1233, 1241, 1275, 1295, 1310, 1327, 1343, 1357, 1387, 1392, 1402, 1406, 1418, 1431, 1448, 1451, 1487, 1490, 1493, 1495, 1515, 1517, 1525, 1546, 1611, 1658, 1778, 2280, 2931, 3009, 3021, 3024, 3028, 3030, 3059, 3064, 3079, 3097, 3101, 3101, 3102, 3107, 3108, 3176, 3195, 3207, 3211
Zero-point energy: 191.7 kcal/mol
Entropy at 298.15 K (vibrations below 60 cm^-1 counted as 60): 559.7 J/(mol K)
Rotational constants (GHz): 0.781, 0.247, 0.214

36
CC(C)(C)C[C@@H](CC=O)c1ccc(C#N)cc1
C 1.722 1.075 -3.077
C 1.122 0.195 -2.186
H 0.273 -1.049 4.385
C -0.433 -0.307 -0.256
H -2.032 -1.645 2.394
C 0.509 2.906 -2.067
C 2.034 3.350 -3.934
H 0.555 0.871 1.264
C 1.398 -1.569 1.968
C -0.268 0.154 1.207
C 0.034 -0.311 3.618
H 1.627 -2.320 2.725
H 0.277 3.960 -2.026
H -1.053 -2.577 1.249
C 0.219 0.652 -1.227
H 1.343 -0.861 -2.243
H -2.405 0.477 -0.737
H 1.446 -2.058 0.995
C -1.037 -2.053 2.205
H 0.779 0.484 3.672
H -0.829 -2.792 2.980
H 0.057 -1.273 -0.387
H -2.449 -1.006 0.179
H -3.179 -1.314 -2.236
C -1.907 -0.491 -0.620
H 2.176 -0.805 2.002
C 1.416 2.434 -3.018
H -0.940 0.121 3.856
N 2.533 4.091 -4.671
O -1.275 -1.907 -2.454
H 2.421 0.715 -3.817
C -2.137 -1.293 -1.872
C -0.079 2.016 -1.182
H -0.773 2.392 -0.441
H -1.167 0.695 1.520
C 0.024 -0.954 2.233